Computed effects of one substituent (isolated molecules, 298.15 K, ±0.7 kcal/mol):

Condensation of the acid with methylamine with CN

substituent: molecule | product | reaction enthalpy (kcal/mol)
trifluoromethyl: N#Cc1ccc(CC(C(=O)O)C(F)(F)F)cc1 | CNC(=O)C(Cc1ccc(C#N)cc1)C(F)(F)F + O | -9.2
H: N#Cc1ccc(CCC(=O)O)cc1 | CNC(=O)CCc1ccc(C#N)cc1 + O | -7.1
cyano: N#Cc1ccc(CC(C#N)C(=O)O)cc1 | CNC(=O)C(C#N)Cc1ccc(C#N)cc1 + O | -12.1
2-thienyl: N#Cc1ccc(CC(C(=O)O)c2cccs2)cc1 | CNC(=O)C(Cc1ccc(C#N)cc1)c1cccs1 + O | -8.4
difluoromethyl: N#Cc1ccc(CC(C(=O)O)C(F)F)cc1 | CNC(=O)C(Cc1ccc(C#N)cc1)C(F)F + O | -9.6

Deprotonation enthalpy

substituent: molecule | product | deprotonation enthalpy (kcal/mol)
carbamoyl: CCCOC(=O)C(N)C(N)=O | CCCOC(=O)[C-](N)C(N)=O | 346.2
methylsulfonyl: CCCOC(=O)C(N)S(C)(=O)=O | CCCOC(=O)[C-](N)S(C)(=O)=O | 347.8
bromo: CCCOC(=O)C(N)Br | CCCOC(=O)[C-](N)Br | 367.8
benzyl: CCCOC(=O)C(N)Cc1ccccc1 | CCCOC(=O)[C-](N)Cc1ccccc1 | 367.0
ethynyl: C#CC(N)C(=O)OCCC | C#C[C-](N)C(=O)OCCC | 352.8

Hydrogenation of the C=O bond with [H][H]

substituent: molecule | product | reaction enthalpy (kcal/mol)
trifluoromethoxy: O=CC(CCO)COC(F)(F)F | OCCC(CO)COC(F)(F)F | -19.2
cyclopropyl: O=CC(CCO)CC1CC1 | OCCC(CO)CC1CC1 | -15.7
4-fluorophenyl: O=CC(CCO)Cc1ccc(F)cc1 | OCCC(CO)Cc1ccc(F)cc1 | -18.6
H: CC(C=O)CCO | CC(CO)CCO | -17.4
cyclobutyl: O=CC(CCO)CC1CCC1 | OCCC(CO)CC1CCC1 | -15.5